**Calculated conformers (isolated molecules, atoms numbered as in the SMILES, hydrogens last, from a machine-learned potential, ±0.4 kJ/mol)**

**CO/C(CC(N)=O)=N/CC#N**

conformer,shape,ΔE (kJ/mol)
1,C1-O2-C3-C4 -178°; O2-C3-C4-C5 92°; C3-C4-C5-N6 -81°; C4-C5-N6-H17 171°; C3-N8-C9-C10 -78°,0.0
2,C1-O2-C3-C4 178°; O2-C3-C4-C5 -95°; C3-C4-C5-N6 142°; C4-C5-N6-H17 -4°; C3-N8-C9-C10 72°,1.6
3,C1-O2-C3-C4 -179°; O2-C3-C4-C5 56°; C3-C4-C5-N6 70°; C4-C5-N6-H17 176°; C3-N8-C9-C10 69°; hydrogen bond N6-H···N11 2.25 Å,1.7

**CO/C(CC(N)=O)=N\CC#N**

conformer,shape,ΔE (kJ/mol)
1,C1-O2-C3-C4 -3°; O2-C3-C4-C5 -82°; C3-C4-C5-N6 -57°; C4-C5-N6-H17 174°; C3-N8-C9-C10 75°,0.0
2,C1-O2-C3-C4 2°; O2-C3-C4-C5 86°; C3-C4-C5-N6 65°; C4-C5-N6-H17 -11°; C3-N8-C9-C10 -173°,2.1
3,C1-O2-C3-C4 6°; O2-C3-C4-C5 84°; C3-C4-C5-N6 64°; C4-C5-N6-H17 -10°; C3-N8-C9-C10 71°,2.5
4,C1-O2-C3-C4 12°; O2-C3-C4-C5 177°; C3-C4-C5-N6 2°; C4-C5-N6-H17 179°; C3-N8-C9-C10 68°; hydrogen bond N6-H···N8 1.94 Å,4.9

**CSC(F)(F)[C@@](C)(C1CCCC1)[C@H](OC(F)(F)F)S(C)(=O)=O**

conformer,shape,ΔE (kJ/mol)
1,C1-S2-C3-F4 -51°; S2-C3-C6-C7 64°; C3-C6-C8-C9 -71°; C3-C6-C13-O14 65°; C6-C13-O14-C15 120°,0.0
2,C1-S2-C3-F4 -62°; S2-C3-C6-C7 56°; C3-C6-C8-C9 -63°; C3-C6-C13-O14 -100°; C6-C13-O14-C15 114°,4.2
3,C1-S2-C3-F4 -54°; S2-C3-C6-C7 -61°; C3-C6-C8-C9 33°; C3-C6-C13-O14 -68°; C6-C13-O14-C15 132°,12.1
4,C1-S2-C3-F4 -64°; S2-C3-C6-C7 59°; C3-C6-C8-C9 -70°; C3-C6-C13-O14 -81°; C6-C13-O14-C15 130°,13.7
5,C1-S2-C3-F4 -59°; S2-C3-C6-C7 -174°; C3-C6-C8-C9 -57°; C3-C6-C13-O14 -63°; C6-C13-O14-C15 135°,14.3